# Calculated bond dissociation enthalpies of O=C=CCCl (isolated molecules, 298.15 K, ±1.7 kJ/mol)

bond	radicals formed	bond dissociation enthalpy (kJ/mol)
C-H	O=C=[C]CCl + [H] (hydrogen atom)	430
C-C	[CH]=C=O + [CH2]Cl	377
C-H	O=C=C[CH]Cl + [H] (hydrogen atom)	371
C-Cl	[CH2]C=C=O + [Cl] (chlorine atom)	304